Computed conformers of COC(=O)N1CCO[C@@H](N)C1 (isolated molecules, atoms numbered as in the SMILES, hydrogens last, from a machine-learned potential, ±0.4 kJ/mol)

conformer: shape | relative energy (kJ/mol)
1: C1-O2-C3-O4 1°; O2-C3-N5-C6 -172°; O8-C9-N10-H20 -61° | 0.00
2: C1-O2-C3-O4 -1°; O2-C3-N5-C6 12°; O8-C9-N10-H20 -61° | 0.88
3: C1-O2-C3-O4 -1°; O2-C3-N5-C6 169°; O8-C9-N10-H20 73° | 5.85
4: C1-O2-C3-O4 1°; O2-C3-N5-C6 -16°; O8-C9-N10-H20 -48° | 7.18